Calculated enthalpies of isomers (isolated molecules, 298.15 K)

**C13H21F3N2O3S2 (±0.3 kcal/mol)**

isomer	enthalpy above the lowest of these (kcal/mol)
C#C[C@@H]1[C@@H](S(N)(=O)=O)[C@H](SC)[C@](C)(NO)[C@](C)(C(F)(F)F)[C@H]1C	0.0
C#C[C@@H]1[C@@H](S(N)(=O)=O)[C@@H](SC)[C@](C)(NO)[C@@](C)(C(F)(F)F)[C@H]1C	2.3
C#C[C@@H]1[C@@H](S(N)(=O)=O)[C@H](SC)[C@@](C)(NO)[C@](C)(C(F)(F)F)[C@@H]1C	2.6
C#C[C@@H]1[C@@H](S(N)(=O)=O)[C@@H](SC)[C@](C)(NO)[C@](C)(C(F)(F)F)[C@@H]1C	3.1

**C10H13N (±0.2 kcal/mol)**

isomer	enthalpy above the lowest of these (kcal/mol)
C=C(C)/C=C(\CC#N)C1CC1	0.0
C=C(C)/C=C(/CC#N)C1CC1	1.2

**C17H24ClN5O (±0.3 kcal/mol)**

isomer	enthalpy above the lowest of these (kcal/mol)
O=C(N[C@@]12CCN[C@@H]1C[C@H]1CCCCC[C@@H]1N2)c1cncnc1Cl	0.0
O=C(N[C@@]12CCN[C@@H]1C[C@@H]1CCCCC[C@H]1N2)c1cncnc1Cl	3.8
O=C(N[C@@]12CCN[C@H]1C[C@@H]1CCCCC[C@@H]1N2)c1cncnc1Cl	4.3
O=C(N[C@@]12CCN[C@@H]1C[C@@H]1CCCCC[C@@H]1N2)c1cncnc1Cl	4.4

**C10H20O2 (±0.5 kcal/mol)**

isomer	enthalpy above the lowest of these (kcal/mol)
CO[C@@H]1C[C@H](C)CC[C@H]1CCO	0.0
CCO[C@@H]1CC[C@@H](C)CCCO1	6.2
COCC(C)(C)[C@@H]1CCCCO1	6.9
COCC(C)(C)[C@@H]1CCCOC1	11.1

**C11H11NOS (±0.2 kcal/mol)**

isomer	enthalpy above the lowest of these (kcal/mol)
C#C[C@@H]1SCC[C@H]1Oc1cccnc1	0.0
C#C[C@@H]1SCC[C@@H]1Oc1cccnc1	2.1

**C19H24N2OS (±1 kcal/mol)**

isomer	enthalpy above the lowest of these (kcal/mol)
CCOc1cc(C(C)(C)C)c(/N=C/c2ccccc2)nc1SC	0.0
CO[C@@H](C[C@@H]1CNC[C@H]2SNC[C@@H]12)c1ccc2ccccc2c1	9.8
CC(C)(C)C1(Oc2cccc(Sc3cccnn3)c2)CCCC1	23.8
CNC1(CO[C@@H]2C[C@H]2NCc2ccc3ccccc3c2)CSC1	40.6

**C7H15NO3Si (±0.2 kcal/mol)**

isomer	enthalpy above the lowest of these (kcal/mol)
C[Si](C)(C)CC(=O)O/N=C/CO	0.0
C[Si](C)(C)CC(=O)O/N=C\CO	1.3

**C6H7NOS (±0.4 kcal/mol)**

isomer	enthalpy above the lowest of these (kcal/mol)
NCC(=O)c1cccs1	0.0
C/C(=N/O)c1cccs1	29.3
C#CCC(=S)NC(C)=O	29.8
O/N=C/Cc1cccs1	36.2
C#CC(=S)CNC(C)=O	38.7
N#CCC(=S)C[C@@H]1CO1	42.0